**Enthalpies of isomers (calculated, gas phase, 298.15 K)**

C7H14O3Si (±0.2 kcal/mol)

isomer: ΔH relative to the lowest isomer listed (kcal/mol)
- COC(=O)[C@@H]1O[C@@H]1[Si](C)(C)C: 0.9
- COC(=O)[C@@H]1O[C@H]1[Si](C)(C)C: 0.0

C6H7F3 (±0.19 kcal/mol)

- FC/C=C\C=C/C(F)F: 4.0
- FC/C=C\C=C\C(F)F: 1.9
- FC/C=C/C=C\C(F)F: 1.6
- FC/C=C/C=C/C(F)F: 0.0

C15H11N3O (±0.8 kcal/mol)

- O=C(Nc1ccccc1)c1cccc2nnccc12: 27.2
- O=C(Cc1cccc2cnccc12)c1cnccn1: 22.8
- O=C(Nc1ccccc1)c1ncnc2ccccc12: 0.0